## Conformers of CC(C)(C)c1ccc(CO)o1, computed (isolated molecules, atoms numbered as in the SMILES, hydrogens last, from a machine-learned potential, ±0.1 kcal/mol)

conformer: shape, energy above the lowest (kcal/mol)
- 1: C1-C2-C5-C6 -119°; C7-C8-C9-O10 -110°; C8-C9-O10-H25 -56°, 0.00
- 2: C1-C2-C5-C6 1°; C7-C8-C9-O10 0°; C8-C9-O10-H25 -179°, 1.89